Calculated positions (Å) and forces (eV/Å, ±0.009), one bond to hydrogen stretched or pressed. Atoms in the order of the SMILES, hydrogens last

molecule                           bond     relaxed length (Å)  length (Å)  force on H, away from its neighbour (eV/Å)  energy above the relaxed shape (eV)
C=C[C@@H]1COC(=O)[C@@H]1Oc1ccccc1  C15–H27  1.079               1.187       -2.841                                      0.170
CO[C@@H](C=O)CS                    C6–H14   1.089               0.959       6.433                                       0.369
CC(=O)N[C@H]1CC[C@@H](C2CC2)CC1    C1–H16   1.086               1.303       -4.058                                      0.540

**C=C[C@@H]1COC(=O)[C@@H]1Oc1ccccc1**

27
positions, forces
C -3.682 -0.865 -1.004 0.043 0.010 -0.014
C -2.357 -0.999 -0.989 -0.031 -0.017 0.019
C -1.432 -0.100 -1.737 0.013 0.002 0.010
C -0.599 -0.804 -2.810 -0.006 -0.004 -0.019
O 0.516 0.072 -3.053 0.001 0.016 0.020
C 0.694 0.906 -2.005 -0.016 -0.022 -0.011
O 1.536 1.755 -1.986 0.011 0.022 -0.039
C -0.329 0.556 -0.915 -0.013 -0.018 -0.018
O 0.212 -0.428 -0.053 0.011 -0.002 0.013
C 0.950 -0.012 1.030 -0.047 0.068 -0.134
C 1.132 -0.970 2.024 0.017 0.004 0.034
C 1.861 -0.650 3.159 0.007 -0.002 0.011
C 2.408 0.623 3.309 -0.022 -0.044 -0.025
C 2.225 1.564 2.308 -0.025 0.056 -0.083
C 1.500 1.257 1.156 -0.190 1.822 -1.871
H -4.162 -0.072 -1.563 -0.003 0.001 -0.003
H -4.320 -1.542 -0.456 -0.010 -0.009 0.010
H -1.897 -1.796 -0.419 -0.004 0.013 -0.009
H -1.999 0.702 -2.216 -0.004 0.002 -0.003
H -1.128 -0.934 -3.748 0.003 0.002 0.000
H -0.222 -1.763 -2.459 0.000 -0.008 0.007
H -0.646 1.436 -0.360 -0.004 0.003 0.005
H 0.693 -1.948 1.894 -0.003 -0.002 -0.005
H 1.999 -1.396 3.929 -0.001 0.004 0.000
H 2.974 0.871 4.194 0.012 0.010 0.016
H 2.658 2.549 2.405 0.008 0.019 0.011
H 1.402 2.058 0.285 0.250 -1.923 2.076

**CO[C@@H](C=O)CS**

15
positions, forces
C 1.312 1.513 -0.223 -0.015 -0.015 0.008
O 0.199 0.733 -0.619 0.023 0.020 0.012
C -0.045 -0.330 0.271 -0.006 0.070 -0.110
C -0.684 0.187 1.549 0.000 -0.015 0.020
O -0.638 -0.402 2.600 -0.003 -0.004 -0.011
C -1.014 -1.291 -0.398 1.255 4.651 -3.866
S -0.325 -2.067 -1.879 0.017 0.043 -0.035
H 2.216 0.902 -0.182 0.004 0.007 -0.009
H 1.433 2.295 -0.966 0.000 0.003 0.003
H 1.152 1.972 0.757 0.007 0.003 -0.003
H 0.880 -0.856 0.524 0.010 -0.012 0.012
H -1.233 1.140 1.438 -0.007 0.020 -0.006
H -1.941 -0.773 -0.644 0.059 0.056 -0.053
H -1.216 -2.005 0.209 -1.348 -4.817 4.045
H -0.069 -0.920 -2.516 0.002 -0.008 -0.008

**CC(=O)N[C@H]1CC[C@@H](C2CC2)CC1**

32
positions, forces
C 2.989 -0.646 3.712 1.782 -2.741 1.224
C 1.910 -1.159 2.789 0.077 -0.232 0.109
O 1.181 -2.086 3.101 -0.037 0.025 -0.024
N 1.801 -0.520 1.597 0.024 0.041 -0.012
C 0.759 -0.850 0.640 -0.004 0.016 0.033
C -0.585 -0.242 1.029 0.002 0.007 -0.010
C -1.656 -0.605 0.006 -0.015 0.004 0.016
C -1.270 -0.178 -1.412 0.032 0.024 0.004
C -1.317 1.323 -1.586 -0.024 -0.018 0.001
C -1.576 1.885 -2.953 0.017 0.021 -0.015
C -2.635 1.974 -1.885 -0.001 -0.003 0.005
C 0.102 -0.753 -1.778 -0.010 -0.011 -0.043
C 1.176 -0.401 -0.753 0.016 -0.002 0.017
H 2.514 -0.141 4.552 0.098 -0.154 0.087
H 3.675 0.044 3.225 0.103 -0.122 0.052
H 3.653 -1.665 4.180 -2.064 3.178 -1.452
H 2.387 0.275 1.417 0.008 0.000 -0.013
H 0.659 -1.938 0.655 0.003 -0.011 0.003
H -0.472 0.844 1.096 0.000 -0.007 -0.004
H -0.862 -0.603 2.019 0.001 -0.003 0.005
H -1.803 -1.689 0.022 0.000 -0.005 0.001
H -2.609 -0.150 0.281 0.005 -0.003 -0.003
H -2.005 -0.595 -2.108 -0.012 -0.006 -0.008
H -0.645 1.898 -0.963 0.010 0.004 0.004
H -1.071 2.794 -3.243 -0.009 -0.005 0.004
H -1.736 1.178 -3.754 0.002 -0.006 -0.002
H -2.844 2.942 -1.457 0.000 0.002 0.001
H -3.494 1.325 -1.981 -0.002 0.001 0.001
H 0.398 -0.398 -2.767 -0.006 -0.004 0.022
H 0.023 -1.842 -1.838 0.003 0.004 0.001
H 2.123 -0.871 -1.022 0.001 0.000 -0.002
H 1.345 0.681 -0.744 -0.003 0.008 -0.003